One bond to hydrogen stretched or pressed: calculated positions (Å) and forces (eV/Å, ±0.009); atoms in the order of the SMILES, hydrogens last

molecule	bond	relaxed length (Å)	length (Å)	force on H, away from its neighbour (eV/Å)	energy above the relaxed shape (eV)
C=NOC(=O)CCF	C7–H14	1.088	1.001	3.734	0.148
FC(F)(F)C/C=C\Oc1ccccc1	C11–H20	1.081	1.405	-4.775	1.045

# C=NOC(=O)CCF

atom x y z Fx Fy Fz
C1 0.114 -2.268 2.082 -0.008 0.019 -0.006
N2 0.248 -1.388 1.175 0.001 -0.015 0.010
O3 -0.921 -0.599 1.123 -0.013 0.022 -0.022
C4 -0.880 0.382 0.165 0.028 -0.034 0.034
O5 -1.841 1.089 0.067 -0.004 0.013 -0.009
C6 0.357 0.495 -0.679 -0.019 -0.057 -0.046
C7 0.203 1.627 -1.669 0.336 -3.141 -1.616
F8 1.360 1.695 -2.431 0.069 -0.013 -0.057
H9 -0.780 -2.351 2.688 0.005 -0.001 -0.005
H10 0.951 -2.936 2.217 0.004 -0.007 0.002
H11 1.222 0.656 -0.037 0.004 0.006 0.002
H12 0.533 -0.447 -1.195 0.003 -0.007 0.014
H13 -0.637 1.461 -2.340 0.016 -0.074 -0.021
H14 0.082 2.507 -1.208 -0.424 3.287 1.720

# FC(F)(F)C/C=C\Oc1ccccc1

atom x y z Fx Fy Fz
F1 -0.194 0.878 4.665 -0.004 0.004 0.009
C2 0.437 1.262 3.549 0.008 -0.008 -0.013
F3 1.412 2.106 3.917 0.002 -0.004 0.004
F4 -0.436 1.963 2.820 -0.005 0.004 -0.004
C5 0.980 0.074 2.798 0.031 0.033 0.013
C6 1.742 0.481 1.578 0.002 0.000 0.017
C7 1.419 0.097 0.347 0.015 0.008 -0.021
O8 0.392 -0.774 0.117 -0.019 0.022 -0.019
C9 -0.271 -0.658 -1.083 -0.040 -0.089 -0.024
C10 -0.377 0.548 -1.764 0.002 0.357 -0.157
C11 -1.086 0.587 -2.963 -0.325 3.537 -1.989
C12 -1.692 -0.557 -3.463 -0.089 0.297 -0.276
C13 -1.591 -1.753 -2.757 0.054 0.012 0.080
C14 -0.879 -1.811 -1.568 0.005 0.021 -0.010
H15 0.137 -0.558 2.535 -0.030 -0.026 -0.007
H16 1.614 -0.471 3.497 0.002 -0.003 -0.002
H17 2.611 1.111 1.695 -0.004 -0.002 -0.003
H18 1.977 0.401 -0.529 0.001 -0.005 0.008
H19 0.064 1.447 -1.357 0.001 -0.013 0.011
H20 -1.196 1.805 -3.654 0.377 -4.139 2.351
H21 -2.244 -0.518 -4.391 0.012 -0.021 0.026
H22 -2.063 -2.649 -3.138 0.003 0.034 -0.011
H23 -0.783 -2.729 -1.009 0.004 -0.020 0.012